Enthalpies of isomers, calculated (gas phase, 298.15 K):

**C5H7F3S (±0.008 eV)**

isomer	relative enthalpy (eV)
CS/C=C\CC(F)(F)F	0.000
CS/C=C/CC(F)(F)F	0.038

**C15H11N3O2 (±0.013 eV)**

isomer	relative enthalpy (eV)
C#Cc1ccc(/C=N\O)cc1Oc1cc(C)cn1C#N	0.091
C#Cc1ccc(/C=N/O)cc1Oc1cc(C)cn1C#N	0.000

**C10H16OS (±0.01 eV)**

isomer	relative enthalpy (eV)
C[C@H]1CS[C@H]2[C@H]1CCC[C@@H]2C=O	0.031
C[C@H]1CS[C@H]2[C@@H]1CCC[C@H]2C=O	0.027
C[C@H]1CS[C@@H]2[C@H]1CCC[C@H]2C=O	0.005
C[C@H]1CS[C@H]2[C@@H]1CCC[C@@H]2C=O	0.000

**C12H18N4S (±0.012 eV)**

isomer	relative enthalpy (eV)
C=C(Nc1cnncn1)[C@]1(C)CCC[C@H]1SC	0.000
C=C(Nc1cnncn1)[C@]1(C)CCC[C@@H]1SC	0.033

**C6H10ClNO2 (±0.009 eV)**

isomer	relative enthalpy (eV)
NCCC(=O)/C=C(/O)CCl	0.361
NCCC(=O)/C=C(\O)CCl	0.000

**C10H10F2N7O3P (±0.014 eV)**

isomer	relative enthalpy (eV)
CP(C)c1cnc(C(=O)Nc2nnon2)c(C(F)(F)/C=N\O)n1	0.109
CP(C)c1cnc(C(=O)Nc2nnon2)c(C(F)(F)/C=N/O)n1	0.000

**C13H22N2O2 (±0.012 eV)**

isomer	relative enthalpy (eV)
O=C(N[C@H]1CCNO1)[C@@H]1CC[C@@H]2CCC[C@H]2C1	0.142
O=C(N[C@H]1CCNO1)[C@@H]1CC[C@H]2CCC[C@H]2C1	0.029
O=C(N[C@H]1CCNO1)[C@H]1CC[C@@H]2CCC[C@H]2C1	0.000
O=C(N[C@H]1CCNO1)[C@@H]1CC[C@H]2CCC[C@@H]2C1	0.001

**C13H18F3N5OS (±0.04 eV)**

isomer	relative enthalpy (eV)
N[C@H](/N=N/c1cccc(C(F)(F)F)n1)N1CCCS[C@H]1CCO	1.001
CS[C@]12[C@H]3N(C(N)=O)C[C@@H](C)[C@@]3(CN)C[C@@]1(C(F)(F)F)N2C#N	0.000